Enthalpies of homolysis (computed, isolated molecules, 298.15 K, machine-learned potential, ±0.02 eV):

C=NN:

bond  radicals formed               enthalpy of homolysis (eV)
C-H   [CH]=NN + hydrogen atom, [H]  4.398
N-H   C=N[NH] + hydrogen atom, [H]  3.916
N-N   C=[N] + amino radical, [NH2]  2.655

OCCCC=S:

bond  radicals formed                      enthalpy of homolysis (eV)
O-H   [O]CCCC=S + hydrogen atom, [H]       4.558
C-H   OC[CH]CC=S + hydrogen atom, [H]      4.245
C-H   O[CH]CCC=S + hydrogen atom, [H]      4.126
C-O   hydroxyl radical, [OH] + [CH2]CCC=S  4.096
C-H   OCCC[C]=S + hydrogen atom, [H]       3.973
C-C   [CH2]O + [CH2]CC=S                   3.769
C-C   [CH2]CCO + [CH]=S                    3.700
C-H   OCC[CH]C=S + hydrogen atom, [H]      3.397
C-C   [CH2]CO + [CH2]C=S                   3.044

C=C(C)C=CC=CCl:

bond  radicals formed                          enthalpy of homolysis (eV)
C-C   [CH]=CC(=C)C + [CH]=CCl                  5.157
C-C   C=[C]C + [CH]=CC=CCl                     5.033
C-H   [CH]=C(C)C=CC=CCl + hydrogen atom, [H]   4.888
C-H   C=C(C)C=CC=[C]Cl + hydrogen atom, [H]    4.760
C-H   C=C(C)[C]=CC=CCl + hydrogen atom, [H]    4.563
C-H   C=C(C)C=[C]C=CCl + hydrogen atom, [H]    4.426
C-H   C=C(C)C=C[C]=CCl + hydrogen atom, [H]    4.328
C-Cl  [CH]=CC=CC(=C)C + chlorine atom, [Cl]    4.177
C-H   [CH2]C(=C)C=CC=CCl + hydrogen atom, [H]  3.947
C-C   C=[C]C=CC=CCl + methyl radical, [CH3]    3.760

CC(=O)C#N:

bond  radicals formed                     enthalpy of homolysis (eV)
C-C   acetyl radical, C[C]=O + [C]#N      4.566
C-H   [CH2]C(=O)C#N + hydrogen atom, [H]  4.152
C-C   methyl radical, [CH3] + N#C[C]=O    3.832

Cc1nnn(CN)n1:

bond  radicals formed                         enthalpy of homolysis (eV)
C-C   methyl radical, [CH3] + NCn1n[c]nn1     4.975
N-H   Cc1nnn(C[NH])n1 + hydrogen atom, [H]    4.522
C-N   CC1=N[N]N=N1 + [CH2]N                   4.097
C-H   [CH2]c1nnn(CN)n1 + hydrogen atom, [H]   4.069
C-H   Cc1nnn([CH]N)n1 + hydrogen atom, [H]    3.892
C-N   [CH2]n1nnc(C)n1 + amino radical, [NH2]  3.651

O=C(O)c1ccnnc1:

bond  radicals formed                         enthalpy of homolysis (eV)
C-H   O=C(O)c1[c]cnnc1 + hydrogen atom, [H]   4.895
O-H   [O]C(=O)c1ccnnc1 + hydrogen atom, [H]   4.833
C-O   O=[C]c1ccnnc1 + hydroxyl radical, [OH]  4.798
C-H   O=C(O)c1[c]nncc1 + hydrogen atom, [H]   4.767
C-H   O=C(O)c1c[c]nnc1 + hydrogen atom, [H]   4.745
C-C   O=[C]O + [c]1ccnnc1                     4.466

C#CC1CC(O)C(=O)O1:

bond  radicals formed                             enthalpy of homolysis (eV)
C-H   [C]#CC1CC(O)C(=O)O1 + hydrogen atom, [H]    5.803
C-C   [C]#C + O=C1O[CH]CC1O                       5.232
O-H   C#CC1CC([O])C(=O)O1 + hydrogen atom, [H]    4.711
C-H   C#CC1[CH]C(O)C(=O)O1 + hydrogen atom, [H]   4.450
C-O   C#CC1C[CH]C(=O)O1 + hydroxyl radical, [OH]  3.912
C-H   C#C[C]1CC(O)C(=O)O1 + hydrogen atom, [H]    3.759
C-H   C#CC1C[C](O)C(=O)O1 + hydrogen atom, [H]    3.704